Vibrations, calculated (gas phase, harmonic)

Nc1ccc(-c2ccccn2)cc1, C11H10N2

Harmonic vibrations (cm^-1): 49, 71, 127, 188, 292, 298, 308, 365, 410, 416, 445, 496, 552, 580, 616, 630, 652, 732, 743, 753, 795, 828, 842, 856, 899, 958, 981, 985, 1005, 1009, 1029, 1053, 1080, 1092, 1118, 1146, 1169, 1200, 1268, 1295, 1310, 1327, 1342, 1358, 1453, 1477, 1505, 1563, 1611, 1632, 1639, 1655, 1673, 3169, 3171, 3173, 3188, 3194, 3209, 3213, 3215, 3568, 3672
Zero-point energy: 5.062 eV
Entropy at 298.15 K (vibrations below 60 cm^-1 counted as 60): 417.9 J/(mol K)
Rotational constants (GHz): 2.906, 0.410, 0.363

O=C1CC[C@@H](Cl)C[C@@H]1c1ccccc1, C12H13ClO

Harmonic vibrations (cm^-1): 39, 54, 84, 91, 169, 175, 255, 269, 342, 354, 370, 411, 450, 508, 541, 579, 627, 647, 651, 709, 747, 764, 774, 835, 856, 881, 914, 926, 960, 985, 985, 1004, 1020, 1050, 1052, 1075, 1098, 1106, 1145, 1160, 1173, 1203, 1210, 1229, 1252, 1286, 1298, 1329, 1340, 1351, 1361, 1368, 1385, 1405, 1477, 1481, 1490, 1495, 1536, 1634, 1656, 1777, 3027, 3033, 3039, 3052, 3103, 3104, 3109, 3128, 3169, 3180, 3190, 3198, 3208
Zero-point energy: 6.071 eV
Entropy at 298.15 K (vibrations below 60 cm^-1 counted as 60): 458.8 J/(mol K)
Rotational constants (GHz): 1.208, 0.371, 0.322

O=C1CC[C@@H](Cl)C[C@H]1c1ccccc1, C12H13ClO

Harmonic vibrations (cm^-1): 38, 58, 71, 100, 186, 200, 219, 262, 291, 320, 395, 410, 436, 453, 515, 553, 627, 642, 689, 709, 753, 776, 790, 838, 855, 894, 911, 928, 973, 985, 1000, 1005, 1020, 1050, 1056, 1084, 1092, 1115, 1138, 1166, 1174, 1203, 1218, 1229, 1262, 1282, 1296, 1318, 1329, 1347, 1358, 1371, 1389, 1398, 1478, 1490, 1492, 1509, 1536, 1634, 1656, 1780, 3010, 3035, 3050, 3050, 3072, 3109, 3113, 3128, 3167, 3182, 3190, 3199, 3208
Zero-point energy: 6.067 eV
Entropy at 298.15 K (vibrations below 60 cm^-1 counted as 60): 462.2 J/(mol K)
Rotational constants (GHz): 1.123, 0.343, 0.297

O=C1N[C@@H](CCO)[C@@H]1C1CCC1, C9H15NO2

Harmonic vibrations (cm^-1): 46, 57, 74, 94, 128, 150, 179, 202, 253, 286, 372, 400, 438, 470, 526, 564, 606, 724, 737, 787, 821, 852, 882, 908, 929, 940, 947, 963, 992, 1025, 1040, 1075, 1097, 1108, 1123, 1158, 1170, 1195, 1209, 1219, 1249, 1257, 1262, 1269, 1283, 1285, 1300, 1339, 1359, 1379, 1390, 1393, 1422, 1430, 1472, 1484, 1492, 1517, 1519, 1838, 3018, 3029, 3034, 3037, 3057, 3066, 3067, 3069, 3070, 3098, 3114, 3124, 3137, 3626, 3838
Zero-point energy: 6.389 eV
Entropy at 298.15 K (vibrations below 60 cm^-1 counted as 60): 461.5 J/(mol K)
Rotational constants (GHz): 1.896, 0.506, 0.453

CC(C)(C)NS(=O)(=O)c1nnon1, C5H10N4O3S

Harmonic vibrations (cm^-1): 42, 46, 58, 151, 157, 172, 236, 278, 283, 296, 310, 318, 341, 359, 370, 393, 418, 476, 500, 578, 640, 660, 670, 748, 772, 889, 939, 942, 950, 972, 1033, 1044, 1064, 1066, 1072, 1203, 1239, 1257, 1273, 1276, 1405, 1408, 1409, 1433, 1437, 1471, 1484, 1497, 1498, 1512, 1517, 1531, 1538, 3036, 3039, 3047, 3114, 3119, 3124, 3129, 3133, 3149, 3598
Zero-point energy: 4.719 eV
Entropy at 298.15 K (vibrations below 60 cm^-1 counted as 60): 474.0 J/(mol K)
Rotational constants (GHz): 1.160, 0.564, 0.486

C=C[C@@H](OC(=O)CBr)C1CCC1, C9H13BrO2

Harmonic vibrations (cm^-1): 23, 35, 54, 69, 76, 124, 137, 177, 194, 297, 317, 346, 409, 449, 486, 566, 631, 671, 699, 782, 789, 814, 897, 913, 937, 944, 952, 954, 966, 996, 1015, 1024, 1063, 1107, 1134, 1175, 1204, 1210, 1240, 1245, 1260, 1262, 1274, 1288, 1309, 1319, 1324, 1354, 1409, 1468, 1472, 1485, 1492, 1519, 1697, 1791, 3052, 3057, 3069, 3071, 3093, 3119, 3126, 3126, 3138, 3146, 3163, 3209, 3241
Zero-point energy: 5.607 eV
Entropy at 298.15 K (vibrations below 60 cm^-1 counted as 60): 489.1 J/(mol K)
Rotational constants (GHz): 1.008, 0.374, 0.310